## Tautomers, calculated (gas phase, 298.15 K, from a machine-learned potential, ±0.6 kcal/mol)

tautomer A                    tautomer B                ΔH (A to B) (kcal/mol)  ΔG (A to B) (kcal/mol)
O=Cc1cc(C(F)(F)F)[nH]c(=S)n1  O=Cc1cc(C(F)(F)F)nc(S)n1  -8.4                    -8.4
O=Cc1cc(C(F)(F)F)nc(=S)[nH]1  O=Cc1cc(C(F)(F)F)nc(S)n1  -7.2                    -7.3